## Reaction energies (computed, isolated molecules, 298.15 K, ±0.7 kcal/mol)

reaction: ΔH (kcal/mol), Gibbs energy of reaction (kcal/mol)
COC(C)(OC)c1cccs1 + C → CC + COC(OC)c1cccs1: 7.2, 5.8
COC(C)(OC)c1cccs1 + ClCl → COC(CCl)(OC)c1cccs1 + Cl: -26.8, -26.1
COC(C)(OC)c1cccs1 + O[N+](=O)[O-] → COC(C)(OC)c1sccc1[N+](=O)[O-] + O: -25.6, -24.0
COC(C)(OC)c1cccs1 + C → COC(C)OC + Cc1cccs1: 5.5, 2.3
COC(C)(OC)c1cccs1 + ClCl → COC(C)(OCCl)c1cccs1 + Cl: -30.8, -30.0
COC(C)(OC)c1cccs1 + ClCl → COC(C)(OC)c1cc(Cl)cs1 + Cl: -28.0, -27.6
COC(C)(OC)c1cccs1 + ClCl → COC(C)(OC)c1ccc(Cl)s1 + Cl: -25.7, -25.3
COC(C)(OC)c1cccs1 + O[N+](=O)[O-] → COC(C)(OC)c1ccc([N+](=O)[O-])s1 + O: -27.3, -26.0
COCC(C#N)Cc1ccccc1 + O[N+](=O)[O-] → COCC(C#N)Cc1cccc([N+](=O)[O-])c1 + O: -31.1, -29.3
COCC(C#N)Cc1ccccc1 + O[N+](=O)[O-] → COCC(C#N)Cc1ccc([N+](=O)[O-])cc1 + O: -30.5, -28.9
COCC(C#N)Cc1ccccc1 + ClCl → COCC(C#N)Cc1ccccc1Cl + Cl: -29.2, -28.8
COCC(C#N)Cc1ccccc1 + ClCl → COCC(C#N)C(Cl)c1ccccc1 + Cl: -27.8, -27.1
COCC(C#N)Cc1ccccc1 + C → CC#N + COCCCc1ccccc1: 2.6, 1.1
COCC(C#N)Cc1ccccc1 + ClCl → COCC(C#N)Cc1cccc(Cl)c1 + Cl: -29.2, -28.5
COCC(C#N)Cc1ccccc1 + C → CCOC + N#CCCc1ccccc1: 4.3, 1.1
COCC(C#N)Cc1ccccc1 + O → COCC(Cc1ccccc1)C(N)=O: -18.8, -7.3
CC(CC=O)C1CC1 + [H][H] → CC(C)C(C)CC=O: -35.6, -27.6
CC(CC=O)C1CC1 + ClCl → CC(Cl)(CC=O)C1CC1 + Cl: -31.4, -30.0
CC(CC=O)C1CC1 + OO → CC(CC(=O)O)C1CC1 + O: -88.9, -87.6
CC(CC=O)C1CC1 + CN → CN=CCC(C)C1CC1 + O: -4.4, -3.2
CC(CC=O)C1CC1 + CO → COC(O)CC(C)C1CC1: -10.1, 2.6
CC(CC=O)C1CC1 + NO → CC(CC=NO)C1CC1 + O: -12.8, -11.6
CC(CC=O)C1CC1 + [H][H] → CCCC(C)CC=O: -35.1, -27.6
CC(CC=O)C1CC1 + C#N → CC(CC(O)C#N)C1CC1: -12.9, -2.0
COCC=CCC(C)=O + C=CC=C → COCC1CC=CCC1CC(C)=O: -41.8, -25.5
COCC=CCC(C)=O + C#N → COCC=CCC(C)(O)C#N: -13.3, -0.4
COCC=CCC(C)=O + Br → COCC(Br)CCC(C)=O: -18.1, -6.0
COCC=CCC(C)=O + ClCl → COCC=CC(Cl)C(C)=O + Cl: -27.5, -27.1
COCC=CCC(C)=O + Cl → COCCC(Cl)CC(C)=O: -16.9, -5.7
COCC=CCC(C)=O + [H][H] → COCCCCC(C)=O: -30.1, -21.2
COCC=CCC(C)=O + ClCl → COCC=CCC(=O)CCl + Cl: -25.1, -24.2
COCC=CCC(C)=O + C → CC + COCC=CCC=O: 10.0, 9.5